Isomers (calculated, gas phase, 298.15 K, from a machine-learned potential, ±0.012 eV)

C6H10O4

{"isomer": "CC(=O)OC/C=C\\COO", "delta_h_relative_to_the_lowest_isomer_listed_ev": 0.022}
{"isomer": "CC(=O)OC/C=C/COO", "delta_h_relative_to_the_lowest_isomer_listed_ev": 0.000}

C5H7FO2

{"isomer": "FC[C@H]1O[C@@H]1[C@@H]1CO1", "delta_h_relative_to_the_lowest_isomer_listed_ev": 2.901}
{"isomer": "O/C(=C\\F)C[C@H]1CO1", "delta_h_relative_to_the_lowest_isomer_listed_ev": 2.226}
{"isomer": "COCC(=C=O)CF", "delta_h_relative_to_the_lowest_isomer_listed_ev": 1.899}
{"isomer": "C#CC[C@H](O)[C@@H](O)F", "delta_h_relative_to_the_lowest_isomer_listed_ev": 1.861}
{"isomer": "O=C(/C=C/CO)CF", "delta_h_relative_to_the_lowest_isomer_listed_ev": 1.340}
{"isomer": "C=CCOC(=O)CF", "delta_h_relative_to_the_lowest_isomer_listed_ev": 1.020}
{"isomer": "COC(=O)/C=C/CF", "delta_h_relative_to_the_lowest_isomer_listed_ev": 0.772}
{"isomer": "C/C=C/C(=O)OCF", "delta_h_relative_to_the_lowest_isomer_listed_ev": 0.501}
{"isomer": "C=C[C@H](F)OC(C)=O", "delta_h_relative_to_the_lowest_isomer_listed_ev": 0.489}
{"isomer": "CC(C)C(=O)C(=O)F", "delta_h_relative_to_the_lowest_isomer_listed_ev": 0.190}
{"isomer": "C[C@H]1C[C@H](F)C(=O)O1", "delta_h_relative_to_the_lowest_isomer_listed_ev": 0.086}
{"isomer": "C[C@H]1C(=O)OC[C@H]1F", "delta_h_relative_to_the_lowest_isomer_listed_ev": 0.000}